# Geometry (computed, isolated molecules, Å, at the energy minimum)

47
C15H26O4S2
H -2.663 0.959 0.132
H -1.468 0.903 -1.141
C -2.799 0.052 2.750
O 1.120 2.857 0.603
O -2.302 -2.465 -1.666
H 1.840 2.928 -1.323
C 1.275 0.228 -0.510
H -3.195 -0.033 3.760
H -2.729 1.096 2.467
H 4.020 1.848 -1.881
H 3.417 -0.055 -0.444
H -2.537 -1.010 -3.152
H 2.911 0.774 -2.727
C 2.993 1.471 -1.891
C 2.591 -0.706 2.588
H -3.484 -2.499 -3.281
C -2.201 0.307 -0.599
S -1.176 -0.725 2.849
C -1.145 -1.977 -0.986
H 1.901 2.141 3.138
C 1.745 -0.253 1.859
H 0.335 1.459 3.700
H -0.337 -0.695 -2.530
H -3.460 -0.488 2.077
H 2.054 -1.141 -1.925
H 0.475 3.209 3.320
H 3.337 -1.094 3.238
H -2.414 -1.450 0.563
C -0.512 -0.764 1.137
H -1.761 -2.516 -3.681
C 0.821 2.205 3.079
H -0.006 -1.732 1.167
H 0.647 0.900 -1.096
H -0.778 -2.840 -0.419
O -1.117 2.172 1.356
O 2.080 2.519 -2.161
H 0.197 -2.365 -2.583
S 0.302 1.985 1.406
C -2.512 -2.092 -3.012
C -0.025 -1.537 -1.908
C 2.713 0.771 -0.569
H 2.909 1.473 0.237
H -2.968 -0.015 -1.301
C 1.258 -1.155 -1.179
H 1.546 -1.926 -0.458
C 0.702 0.213 0.942
C -1.599 -0.933 0.051
SMILES: C#C[C@@]1(S(C)(=O)=O)[C@@H](CCO)CC[C@H](OC)[C@H](C)[C@@H]1SC